# Reaction energies, computed (isolated molecules, 298.15 K, ±4 kJ/mol)

reaction: type | ΔH (kJ/mol)
- O=C(CCO)Nc1cccc(C(=O)O)c1 + nitric acid, O[N+](=O)[O-] -> O=C(CCO)Nc1cc(C(=O)O)cc([N+](=O)[O-])c1 + water, O: nitration of the aromatic ring with nitric acid | -121.5
- O=C(CCO)Nc1cccc(C(F)(F)F)c1 + nitric acid, O[N+](=O)[O-] -> O=C(CCO)Nc1ccc([N+](=O)[O-])c(C(F)(F)F)c1 + water, O: nitration of the aromatic ring with nitric acid | -95.2
- O=C(CCO)Nc1cccc(C2CC2)c1 + methane, C -> CCC(=O)Nc1cccc(C2CC2)c1 + methanol, CO: exchange of groups with methane | 33.6
- O=C(CCO)Nc1cccc(F)c1 + methane, C -> CC(=O)Nc1cccc(F)c1 + ethanol, CCO: exchange of groups with methane | 21.1
- O=C(CCO)Nc1cccc([N+](=O)[O-])c1 + chlorine, ClCl -> O=C(CC(O)Cl)Nc1cccc([N+](=O)[O-])c1 + hydrogen chloride, Cl: chlorination of a saturated carbon | -142.2
- O=C(CCO)Nc1ccccc1 -> C=CC(=O)Nc1ccccc1 + water, O: loss of water | 43.9
- O=C(CCc1ccccc1)Nc1cccc(Cl)c1 + methane, C -> CCCc1ccccc1 + O=CNc1cccc(Cl)c1: exchange of groups with methane | 45.8
- O=C(CCc1ccccc1)Nc1cccc(S)c1 + methane, C -> CCCc1ccccc1 + O=CNc1cccc(S)c1: exchange of groups with methane | 44.1
- O=C(CCl)Nc1cccc(-c2ccccc2)c1 + chlorine, ClCl -> O=C(CCl)Nc1cc(-c2ccccc2)ccc1Cl + hydrogen chloride, Cl: chlorination of the aromatic ring | -124.7
- O=C(CCl)Nc1cccc(Br)c1 + nitric acid, O[N+](=O)[O-] -> O=C(CCl)Nc1cccc(Br)c1[N+](=O)[O-] + water, O: nitration of the aromatic ring with nitric acid | -94.0
- O=C(CCl)Nc1cccc(CO)c1 + chlorine, ClCl -> O=C(CCl)Nc1ccc(Cl)c(CO)c1 + hydrogen chloride, Cl: chlorination of the aromatic ring | -124.0
- O=C(CCl)Nc1cccc(Cc2ccccc2)c1 + chlorine, ClCl -> O=C(CCl)Nc1cccc(C(Cl)c2ccccc2)c1 + hydrogen chloride, Cl: chlorination of a saturated carbon | -116.1